Conformers (computed, gas phase, atoms numbered as in the SMILES, hydrogens last, ±0.1 kcal/mol)

**CS(=O)(=O)c1cccc(NCC(=O)O)c1**

| conformer | shape | relative energy (kcal/mol) |
| --- | --- | --- |
| 1 | C1-S2-C5-C6 -88°; C8-C9-N10-C11 -164°; C9-N10-C11-C12 163°; N10-C11-C12-O13 -9°; C11-C12-O14-H25 178° | 0.00 |
| 2 | C1-S2-C5-C6 88°; C8-C9-N10-C11 18°; C9-N10-C11-C12 163°; N10-C11-C12-O13 -10°; C11-C12-O14-H25 178° | 0.47 |
| 3 | C1-S2-C5-C6 -85°; C8-C9-N10-C11 165°; C9-N10-C11-C12 -65°; N10-C11-C12-O13 -13°; C11-C12-O14-H25 178° | 0.92 |
| 4 | C1-S2-C5-C6 -86°; C8-C9-N10-C11 -161°; C9-N10-C11-C12 64°; N10-C11-C12-O13 18°; C11-C12-O14-H25 -179° | 1.12 |
| 5 | C1-S2-C5-C6 87°; C8-C9-N10-C11 -22°; C9-N10-C11-C12 -64°; N10-C11-C12-O13 -18°; C11-C12-O14-H25 177° | 1.35 |

**FC(F)[C@H](NC1CCCC1)c1ncccc1CSc1ccccc1**

| conformer | shape | relative energy (kcal/mol) |
| --- | --- | --- |
| 1 | F1-C2-C4-N5 -174°; C2-C4-N5-C6 148°; C4-N5-C6-C7 66°; C2-C4-C11-N12 91°; C15-C16-C17-S18 97° | 0.00 |
| 2 | F1-C2-C4-N5 38°; C2-C4-N5-C6 62°; C4-N5-C6-C7 63°; C2-C4-C11-N12 11°; C15-C16-C17-S18 -102° | 0.80 |
| 3 | F1-C2-C4-N5 -67°; C2-C4-N5-C6 150°; C4-N5-C6-C7 60°; C2-C4-C11-N12 81°; C15-C16-C17-S18 -2° | 1.74 |
| 4 | F1-C2-C4-N5 60°; C2-C4-N5-C6 152°; C4-N5-C6-C7 -172°; C2-C4-C11-N12 -95°; C15-C16-C17-S18 -57° | 2.90 |
| 5 | F1-C2-C4-N5 -168°; C2-C4-N5-C6 88°; C4-N5-C6-C7 -175°; C2-C4-C11-N12 -97°; C15-C16-C17-S18 -88° | 4.41 |

**Fc1ccc(CC(=S)c2ccc(Cl)cc2)cc1**

| conformer | shape | relative energy (kcal/mol) |
| --- | --- | --- |
| 1 | C4-C5-C6-C7 -42°; C5-C6-C7-S8 115°; C6-C7-C9-C10 170° | 0.00 |
| 2 | C4-C5-C6-C7 -113°; C5-C6-C7-S8 -108°; C6-C7-C9-C10 -154° | 0.25 |
| 3 | C4-C5-C6-C7 -103°; C5-C6-C7-S8 -104°; C6-C7-C9-C10 -149° | 0.35 |
| 4 | C4-C5-C6-C7 -78°; C5-C6-C7-S8 101°; C6-C7-C9-C10 148° | 0.40 |
| 5 | C4-C5-C6-C7 87°; C5-C6-C7-S8 6°; C6-C7-C9-C10 -13° | 1.14 |

**COCC(=O)NCCN**

| conformer | shape | relative energy (kcal/mol) |
| --- | --- | --- |
| 1 | C1-O2-C3-C4 -180°; O2-C3-C4-O5 180°; C3-C4-N6-C7 -179°; C4-N6-C7-C8 -99°; N6-C7-C8-N9 59° | 0.00 |
| 2 | C1-O2-C3-C4 180°; O2-C3-C4-O5 180°; C3-C4-N6-C7 180°; C4-N6-C7-C8 -84°; N6-C7-C8-N9 178° | 0.57 |
| 3 | C1-O2-C3-C4 82°; O2-C3-C4-O5 -164°; C3-C4-N6-C7 179°; C4-N6-C7-C8 -84°; N6-C7-C8-N9 -60° | 0.63 |
| 4 | C1-O2-C3-C4 -82°; O2-C3-C4-O5 163°; C3-C4-N6-C7 180°; C4-N6-C7-C8 -85°; N6-C7-C8-N9 178° | 1.24 |

**O=C(N[C@H]1CC(/C=N/O)(/C=N/O)C[C@@H]1B(O)O)c1nnno1**

| conformer | shape | relative energy (kcal/mol) |
| --- | --- | --- |
| 1 | O1-C2-N3-C4 1°; C2-N3-C4-C5 148°; C5-C6-C7-N8 -5°; C7-N8-O9-H28 180°; C5-C6-C10-N11 -105°; hydrogen bond O16-H···O1 1.88 Å | 0.00 |
| 2 | O1-C2-N3-C4 2°; C2-N3-C4-C5 -169°; C5-C6-C7-N8 -133°; C7-N8-O9-H28 -176°; C5-C6-C10-N11 -7° | 2.96 |
| 3 | O1-C2-N3-C4 -3°; C2-N3-C4-C5 76°; C5-C6-C7-N8 115°; C7-N8-O9-H28 -180°; C5-C6-C10-N11 -107° | 4.89 |
| 4 | O1-C2-N3-C4 1°; C2-N3-C4-C5 84°; C5-C6-C7-N8 -4°; C7-N8-O9-H28 -180°; C5-C6-C10-N11 -120° | 5.51 |
| 5 | O1-C2-N3-C4 1°; C2-N3-C4-C5 90°; C5-C6-C7-N8 2°; C7-N8-O9-H28 -178°; C5-C6-C10-N11 123° | 9.18 |

**O=C(N[C@H]1CC(/C=N\O)(/C=N\O)C[C@@H]1B(O)O)c1nnno1**

| conformer | shape | relative energy (kcal/mol) |
| --- | --- | --- |
| 1 | O1-C2-N3-C4 5°; C2-N3-C4-C5 144°; C5-C6-C7-N8 -54°; C7-N8-O9-H28 -180°; C5-C6-C10-N11 -64°; hydrogen bond O16-H···O1 1.83 Å | 0.00 |
| 2 | O1-C2-N3-C4 1°; C2-N3-C4-C5 161°; C5-C6-C7-N8 -63°; C7-N8-O9-H28 -177°; C5-C6-C10-N11 -178°; hydrogen bond O16-H···O1 1.83 Å | 0.64 |
| 3 | O1-C2-N3-C4 2°; C2-N3-C4-C5 176°; C5-C6-C7-N8 179°; C7-N8-O9-H28 180°; C5-C6-C10-N11 -53° | 5.94 |
| 4 | O1-C2-N3-C4 4°; C2-N3-C4-C5 -60°; C5-C6-C7-N8 -66°; C7-N8-O9-H28 180°; C5-C6-C10-N11 -54° | 7.38 |